Reaction enthalpies from bond strengths, calculated (isolated molecules, 298.15 K, bond dissociation enthalpies in kcal/mol, ±0.5 kcal/mol)

COCc1ccn[nH]1 + hydrogen chloride, Cl → chloromethane, CCl + OCc1ccn[nH]1: ΔH -1.9 kcal/mol
  broken: C-O in COCc1ccn[nH]1 84.2, Cl-H in hydrogen chloride, Cl 103.0
  formed: C-Cl in chloromethane, CCl 83.6, O-H in OCc1ccn[nH]1 105.5

CCC(C)CC(N)=O + hydrogen fluoride, F → fluoromethane, CF + CC(C)CC(N)=O: ΔH 13.5 kcal/mol
  broken: C-C in CCC(C)CC(N)=O 89.4, F-H in hydrogen fluoride, F 136.3
  formed: C-F in fluoromethane, CF 110.3, C-H in CC(C)CC(N)=O 101.9

CC(C)CCCCCl + water, O → CC(C)CCO + chloroethane, CCCl: ΔH 12.2 kcal/mol
  broken: C-C in CC(C)CCCCCl 88.9, O-H in water, O 118.6
  formed: C-O in CC(C)CCO 93.8, C-H in chloroethane, CCCl 101.5